# Calculated reaction enthalpies from bond strengths (isolated molecules, 298.15 K, bond dissociation enthalpies in kJ/mol, machine-learned potential, ±2 kJ/mol)

COC(=O)CC(=O)N(C)CCN + ClCl → NCCl + COC(=O)CC(=O)N(C)CCl
Broken: C-C in COC(=O)CC(=O)N(C)CCN 324, Cl-Cl in ClCl 242
Formed: C-Cl in NCCl 343, C-Cl in COC(=O)CC(=O)N(C)CCl 331
ΔH = 566 - 674 = -108 kJ/mol

COC(=O)CC(=O)N(C)CCl + Br → ClCBr + CNC(=O)CC(=O)OC
Broken: C-N in COC(=O)CC(=O)N(C)CCl 380, Br-H in Br 365
Formed: C-Br in ClCBr 270, N-H in CNC(=O)CC(=O)OC 462
ΔH = 745 - 732 = 13 kJ/mol

COC(=O)CC(=O)N(C)CF + N → CN + CN(CF)C(=O)CC(=O)O
Broken: C-O in COC(=O)CC(=O)N(C)CF 371, N-H in N 449
Formed: C-N in CN 352, O-H in CN(CF)C(=O)CC(=O)O 466
ΔH = 820 - 818 = 2 kJ/mol